# Bonds broken and formed, computed (isolated molecules, 298.15 K, bond dissociation enthalpies in kJ/mol, ±2 kJ/mol)

[N-]=[N+]=NC(=O)CCl + O (water) -> [N-]=[N+]=NC(=O)CO + Cl (hydrogen chloride): ΔH 2.4 kJ/mol
  broken: C-Cl in [N-]=[N+]=NC(=O)CCl 311.9, O-H in O (water) 496.4
  formed: C-O in [N-]=[N+]=NC(=O)CO 374.8, Cl-H in Cl (hydrogen chloride) 431.1

Oc1cc2ccccc2o1 + ClCl (chlorine) -> Cl (hydrogen chloride) + Oc1cc2ccc(Cl)cc2o1: ΔH -120.4 kJ/mol
  broken: H-C in Oc1cc2ccccc2o1 474.1, Cl-Cl in ClCl (chlorine) 242.0
  formed: H-Cl in Cl (hydrogen chloride) 431.1, C-Cl in Oc1cc2ccc(Cl)cc2o1 405.4

N#CCCCCCC(F)(F)F + CCl (chloromethane) -> CCCC(F)(F)F + N#CCCCCl: ΔH -8.4 kJ/mol
  broken: C-C in N#CCCCCCC(F)(F)F 377.4, C-Cl in CCl (chloromethane) 349.7
  formed: C-C in CCCC(F)(F)F 379.3, C-Cl in N#CCCCCl 356.2